Binding of pairs of molecules (calculated, isolated molecules, best geometry found, against the relaxed molecules far apart, from a machine-learned potential, ±0.1 kcal/mol)

| pair | energy gained on contact (kcal/mol) |
| --- | --- |
| bromomethane, CBr with bromine, BrBr | 3.7 |
| C[C@@H](O)[C@@H](O)Cl with hydrogen sulfide, S | 4.1 |
| CC1=C[C@@H]1CN with dimethyl ether, COC | 4.7 |
| N#CN1CC1 with fluoroform, FC(F)F | 5.6 |
| O[C@@H]1C=N1 with pyridine, c1ccncc1 | 10.4 |
| N[C@@H]1CN1C=O with uracil, O=c1cc[nH]c(=O)[nH]1 | 11.4 |